# Computed conformers (gas phase, atoms numbered as in the SMILES, hydrogens last, ±0.4 kJ/mol)

## CC(C)[C@@H]1C[C@H]1C

conformer: shape, ΔE (kJ/mol)
1: C1-C2-C4-C5 154°, 0.0
2: C1-C2-C4-C5 26°, 6.7
3: C1-C2-C4-C5 -77°, 6.8

## CC(C)[C@@H]1C[C@@H]1[C@@](C)(CBr)CC(F)F

1: C1-C2-C4-C5 -82°; C5-C6-C7-C8 -42°; C6-C7-C9-Br10 -69°; C6-C7-C11-C12 166°; C7-C11-C12-F13 65°, 0.0
2: C1-C2-C4-C5 -78°; C5-C6-C7-C8 -58°; C6-C7-C9-Br10 57°; C6-C7-C11-C12 63°; C7-C11-C12-F13 172°, 0.9
3: C1-C2-C4-C5 155°; C5-C6-C7-C8 -42°; C6-C7-C9-Br10 -70°; C6-C7-C11-C12 172°; C7-C11-C12-F13 165°, 3.2
4: C1-C2-C4-C5 -65°; C5-C6-C7-C8 -131°; C6-C7-C9-Br10 72°; C6-C7-C11-C12 -171°; C7-C11-C12-F13 177°, 4.3
5: C1-C2-C4-C5 -80°; C5-C6-C7-C8 -172°; C6-C7-C9-Br10 71°; C6-C7-C11-C12 70°; C7-C11-C12-F13 -66°, 5.4

## CC(C)[C@@H]1C[C@@H]1[C@](C)(CBr)CC(F)F

1: C1-C2-C4-C5 -83°; C5-C6-C7-C8 -47°; C6-C7-C9-Br10 -174°; C6-C7-C11-C12 72°; C7-C11-C12-F13 -65°, 0.0
2: C1-C2-C4-C5 -81°; C5-C6-C7-C8 -166°; C6-C7-C9-Br10 -69°; C6-C7-C11-C12 163°; C7-C11-C12-F13 179°, 2.2
3: C1-C2-C4-C5 -67°; C5-C6-C7-C8 -15°; C6-C7-C9-Br10 -54°; C6-C7-C11-C12 -61°; C7-C11-C12-F13 -168°, 2.8
4: C1-C2-C4-C5 -76°; C5-C6-C7-C8 62°; C6-C7-C9-Br10 73°; C6-C7-C11-C12 60°; C7-C11-C12-F13 -169°, 6.2
5: C1-C2-C4-C5 -81°; C5-C6-C7-C8 -42°; C6-C7-C9-Br10 -179°; C6-C7-C11-C12 -58°; C7-C11-C12-F13 73°, 7.7